Geometry, computed (isolated molecules, Å, at the energy minimum)

**CO[C@@]12CCN[C@@H](F)[C@@H](S)[C@@]1(Br)[C@H]1SCSC[C@H]1C[C@@H]2[Si](C)(C)C, C16H29BrFNOS3Si**

Rotational constants (GHz): 0.192, 0.171, 0.133

53
C16H29BrFNOS3Si
C -0.0925 2.8024 -1.1826
O 0.4067 1.8278 -0.2961
C 0.3629 0.4502 -0.6595
C 0.8697 0.2278 -2.0839
C 2.3258 0.5793 -2.3911
N 2.8179 1.7584 -1.6914
C 3.2364 1.6174 -0.3267
F 2.8525 2.7373 0.3911
C 2.8011 0.3048 0.3420
S 3.7501 0.0629 1.8744
C 1.2906 -0.1157 0.4550
Br 1.3900 -2.0972 0.1933
C 0.6568 0.0734 1.8534
S 0.7654 1.8115 2.4367
C 0.2166 1.4883 4.1210
S -1.5185 1.0170 4.2127
C -1.3496 -0.5359 3.3104
C -0.7774 -0.4630 1.8956
C -1.6502 0.2504 0.8771
C -1.1142 -0.0165 -0.5447
Si -1.8755 -1.6503 -1.1954
C -3.5774 -1.1033 -1.7659
C -1.0588 -2.4677 -2.6696
C -2.1607 -2.9652 0.1093
H 0.5878 2.9591 -2.0201
H -0.1538 3.7185 -0.6007
H -1.0915 2.5574 -1.5524
H 0.7200 -0.8154 -2.3461
H 0.2104 0.8080 -2.7326
H 2.3988 0.7957 -3.4565
H 2.9533 -0.3038 -2.2226
H 3.5528 2.1986 -2.2218
H 4.3265 1.6157 -0.2521
H 3.2656 -0.4464 -0.2939
H 3.2581 1.1385 2.5083
H 1.2739 -0.4982 2.5502
H 0.8352 0.7247 4.5974
H 0.3298 2.4224 4.6674
H -2.3525 -0.9626 3.2705
H -0.7314 -1.2068 3.9122
H -0.7042 -1.5106 1.5957
H -1.6577 1.3202 1.0895
H -2.6820 -0.1009 0.9686
H -1.6347 0.6805 -1.2143
H -4.1689 -1.9590 -2.0956
H -4.1317 -0.6063 -0.9680
H -3.5069 -0.4062 -2.6031
H -1.6946 -3.3010 -2.9779
H -0.9705 -1.7919 -3.5209
H -0.0726 -2.8707 -2.4413
H -2.7764 -3.7483 -0.3397
H -1.2414 -3.4269 0.4653
H -2.7090 -2.5779 0.9694

**CO[C@@]12CCN[C@@H](F)[C@@H](S)[C@]1(Br)[C@H]1SCSC[C@@H]1C[C@H]2[Si](C)(C)C, C16H29BrFNOS3Si**

Rotational constants (GHz): 0.199, 0.170, 0.129

53
C16H29BrFNOS3Si
C -2.4008 0.2449 2.2451
O -1.3074 0.8097 1.5552
C -0.8477 0.1615 0.3771
C -2.0364 -0.2709 -0.5119
C -2.9101 0.7968 -1.1497
N -2.2096 1.3861 -2.2828
C -1.3995 2.5124 -2.0806
F -2.1361 3.7159 -2.1861
C -0.6409 2.5622 -0.7391
S -1.6019 3.3514 0.6107
C 0.0524 1.2348 -0.3187
Br 1.4280 1.8348 0.9814
C 0.7929 0.5855 -1.4943
S 1.8924 1.7237 -2.3971
C 1.7944 0.8773 -4.0010
S 1.6265 -0.9319 -3.8957
C 2.4101 -1.1987 -2.2900
C 1.6025 -0.6499 -1.1003
C 0.6846 -1.6974 -0.4907
C -0.0804 -1.1426 0.7262
Si 0.9699 -1.3647 2.3182
C 2.8233 -1.3027 2.0452
C 0.5893 -3.1462 2.7809
C 0.5121 -0.3078 3.7876
H -2.4392 0.7540 3.2041
H -3.3451 0.4107 1.7223
H -2.2719 -0.8261 2.4227
H -2.6551 -0.9164 0.1130
H -1.6633 -0.9006 -1.3179
H -3.8038 0.3077 -1.5362
H -3.2319 1.5479 -0.4266
H -2.7752 1.4850 -3.1100
H -0.6751 2.5892 -2.8908
H 0.1776 3.2539 -0.9252
H -1.6933 4.5162 -0.0416
H 0.0197 0.2927 -2.2087
H 2.7066 1.1449 -4.5302
H 0.9353 1.2278 -4.5712
H 2.5261 -2.2795 -2.2024
H 3.4049 -0.7601 -2.3192
H 2.3279 -0.3331 -0.3495
H -0.0011 -2.0590 -1.2633
H 1.2803 -2.5640 -0.1896
H -0.8757 -1.8701 0.9360
H 3.1387 -1.9504 1.2253
H 3.2004 -0.2999 1.8563
H 3.3039 -1.6772 2.9521
H -0.4655 -3.2712 3.0344
H 0.8171 -3.8352 1.9649
H 1.1760 -3.4570 3.6469
H -0.4979 -0.5269 4.1344
H 1.1958 -0.5432 4.6067
H 0.5761 0.7561 3.5733

**CO[C@@]12CCN[C@@]1(N(C)c1cccc3ccccc13)CCCS2, C19H24N2OS**

Rotational constants (GHz): 0.416, 0.218, 0.193

47
C19H24N2OS
C 3.7349 1.6897 0.1287
O 2.9269 0.6758 0.6944
C 1.5662 0.6346 0.2483
C 1.5618 0.3573 -1.2420
C 2.0903 -1.0910 -1.2622
N 1.7441 -1.7048 0.0484
C 1.0227 -0.7025 0.8498
N -0.4477 -0.8432 0.7531
C -0.9677 -1.9620 1.5483
C -1.0571 -0.9171 -0.5510
C -0.8114 -1.9632 -1.4128
C -1.4336 -2.0260 -2.6770
C -2.3281 -1.0610 -3.0587
C -2.6719 -0.0157 -2.1681
C -3.6533 0.9481 -2.5117
C -4.0265 1.9174 -1.6186
C -3.4321 1.9644 -0.3384
C -2.4628 1.0609 0.0144
C -2.0474 0.0540 -0.8925
C 1.3968 -0.7323 2.3317
C 0.7054 0.4021 3.0945
C 1.0738 1.7966 2.5942
S 0.6863 2.0894 0.8411
H 4.0519 1.4383 -0.8856
H 4.6161 1.7613 0.7609
H 3.2147 2.6489 0.1206
H 2.2019 1.0418 -1.7929
H 0.5589 0.4314 -1.6541
H 1.6457 -1.6545 -2.0806
H 3.1721 -1.0975 -1.3931
H 2.6028 -1.9302 0.5307
H -2.0198 -2.0834 1.3016
H -0.4515 -2.9053 1.3349
H -0.9014 -1.7540 2.6139
H -0.1109 -2.7286 -1.1130
H -1.2001 -2.8456 -3.3426
H -2.8049 -1.1006 -4.0293
H -4.1127 0.8937 -3.4903
H -4.7818 2.6425 -1.8878
H -3.7418 2.7234 0.3665
H -1.9903 1.0960 0.9827
H 2.4755 -0.6176 2.4089
H 1.1455 -1.6971 2.7679
H 0.9881 0.3412 4.1484
H -0.3759 0.2810 3.0366
H 2.1358 1.9881 2.7431
H 0.5126 2.5554 3.1386

**CO[C@@]12CCN[C@]1(N(C)c1cccc3ccccc13)CCCS2, C19H24N2OS**

Rotational constants (GHz): 0.432, 0.211, 0.198

47
C19H24N2OS
C -0.0748 0.9512 2.5750
O -0.5132 0.6238 1.2688
C -0.4546 1.6581 0.3309
C 0.8983 2.3803 0.2277
C 1.0619 2.6797 -1.2747
N -0.1513 2.1975 -1.9497
C -0.6820 1.1181 -1.1227
N 0.2252 -0.0255 -1.3536
C 0.3724 -0.3948 -2.7612
C 0.1153 -1.2074 -0.5473
C -1.0060 -2.0017 -0.5242
C -1.0650 -3.1601 0.2815
C 0.0114 -3.5337 1.0401
C 1.2071 -2.7749 1.0003
C 2.3480 -3.1567 1.7498
C 3.5072 -2.4279 1.6874
C 3.5766 -1.2831 0.8639
C 2.4844 -0.8845 0.1350
C 1.2699 -1.6115 0.1899
C -2.1666 0.8903 -1.4774
C -3.0585 0.6789 -0.2596
C -3.2377 1.9622 0.5466
S -1.7104 2.9483 0.6712
H -0.6147 1.8183 2.9605
H 0.9981 1.1504 2.5956
H -0.2853 0.0812 3.1901
H 1.6749 1.7080 0.5861
H 0.9204 3.2821 0.8392
H 1.9290 2.1560 -1.6749
H 1.1870 3.7405 -1.4796
H -0.8389 2.9393 -1.9367
H 1.2017 -1.0963 -2.8412
H -0.5200 -0.8848 -3.1721
H 0.5864 0.4924 -3.3482
H -1.8676 -1.7374 -1.1192
H -1.9706 -3.7510 0.2939
H -0.0290 -4.4178 1.6627
H 2.2878 -4.0411 2.3707
H 4.3715 -2.7311 2.2615
H 4.4985 -0.7210 0.8067
H 2.5286 -0.0168 -0.5067
H -2.5326 1.7546 -2.0373
H -2.2403 0.0440 -2.1588
H -4.0451 0.3384 -0.5802
H -2.6376 -0.0934 0.3795
H -3.9612 2.6174 0.0613
H -3.5987 1.7416 1.5493